Bonds broken and formed, calculated (isolated molecules, 298.15 K, bond dissociation enthalpies in kJ/mol, machine-learned potential, ±2 kJ/mol)

C=COCCC(=O)O + O → OO + C=COCCC=O: ΔH 371.0 kJ/mol
  broken: O-C in C=COCCC(=O)O 459.9, O-H in O 496.4
  formed: O-O in OO 209.5, C-H in C=COCCC=O 375.8